Bonds broken and formed, calculated (gas phase, 298.15 K, bond dissociation enthalpies in kJ/mol, from a machine-learned potential, ±2 kJ/mol):

C=Cc1csc(C(F)(F)F)n1 + OO (hydrogen peroxide) → O (water) + C=C(O)c1csc(C(F)(F)F)n1; broken H-C in C=Cc1csc(C(F)(F)F)n1 447.0, O-O in OO (hydrogen peroxide) 209.5; formed H-O in O (water) 496.4, C-O in C=C(O)c1csc(C(F)(F)F)n1 447.7; ΔH 656.5 - 944.1 = -287.6 kJ/mol

C=Cc1csc(C=O)n1 + F (hydrogen fluoride) → O=Cc1nc(F)cs1 + C=C (ethylene); broken C-C in C=Cc1csc(C=O)n1 501.8, F-H in F (hydrogen fluoride) 570.3; formed C-F in O=Cc1nc(F)cs1 531.8, C-H in C=C (ethylene) 462.1; ΔH 1072.1 - 993.9 = 78.2 kJ/mol

C=Cc1csc(CN)n1 + CCl (chloromethane) → CN (methylamine) + C=Cc1csc(CCl)n1; broken N-C in C=Cc1csc(CN)n1 304.1, C-Cl in CCl (chloromethane) 349.7; formed N-C in CN (methylamine) 352.4, C-Cl in C=Cc1csc(CCl)n1 288.5; ΔH 653.8 - 640.9 = 12.9 kJ/mol

C=Cc1csc(Cc2ccccc2)n1 + ClCl (chlorine) → Clc1csc(Cc2ccccc2)n1 + C=CCl (vinyl chloride); broken C-C in C=Cc1csc(Cc2ccccc2)n1 500.0, Cl-Cl in ClCl (chlorine) 242.0; formed C-Cl in Clc1csc(Cc2ccccc2)n1 404.7, C-Cl in C=CCl (vinyl chloride) 396.0; ΔH 742.0 - 800.7 = -58.7 kJ/mol

C=Cc1csc(N)n1 + C (methane) → C=Cc1csc(C)n1 + N (ammonia); broken C-N in C=Cc1csc(N)n1 442.1, C-H in C (methane) 438.0; formed C-C in C=Cc1csc(C)n1 436.1, N-H in N (ammonia) 448.6; ΔH 880.1 - 884.7 = -4.6 kJ/mol